## Reaction enthalpies from bond strengths (calculated, gas phase, 298.15 K, bond dissociation enthalpies in kJ/mol, machine-learned potential, ±2 kJ/mol)

CC(=O)C(=O)CCC(=O)N(C)C + N -> CN(C)N + CC(=O)C(=O)CCC=O; broken N-C in CC(=O)C(=O)CCC(=O)N(C)C 388.8, N-H in N 448.6; formed N-N in CN(C)N 260.9, C-H in CC(=O)C(=O)CCC=O 378.0; ΔH 837.4 - 638.9 = 198.5 kJ/mol